Calculated positions (Å) and forces (eV/Å, ±0.009), one bond to hydrogen stretched or pressed. Atoms in the order of the SMILES, hydrogens last

molecule	bond	relaxed length (Å)	length (Å)	force on H, away from its neighbour (eV/Å)	energy above the relaxed shape (eV)
C#Cc1ccc(C(C)=O)o1	C4–H12	1.074	0.946	6.858	0.388
CN(C)CC(=O)/N=C\[C@H]1CO1	C4–H19	1.088	1.197	-2.635	0.158

# C#Cc1ccc(C(C)=O)o1

16
positions, forces
C -1.249 1.466 -3.345 -0.031 0.040 -0.052
C -0.733 0.787 -2.493 0.025 -0.036 0.054
C -0.123 -0.017 -1.505 0.035 -0.041 0.101
C 0.612 -1.168 -1.585 -1.594 3.290 5.660
C 0.958 -1.511 -0.252 -0.045 0.064 -0.021
C 0.411 -0.549 0.545 0.017 -0.020 0.031
C 0.431 -0.370 2.004 -0.001 -0.006 0.020
C -0.303 0.815 2.563 0.002 0.009 -0.002
O 1.024 -1.172 2.697 -0.008 0.011 -0.015
O -0.254 0.372 -0.208 -0.015 0.025 -0.006
H -1.706 2.065 -4.094 0.003 -0.003 -0.001
H 0.833 -1.626 -2.383 1.611 -3.331 -5.774
H 1.532 -2.351 0.094 0.004 -0.002 0.003
H -0.191 0.825 3.642 0.006 -0.005 0.013
H -1.358 0.761 2.295 -0.013 0.000 -0.006
H 0.087 1.737 2.134 0.004 0.003 -0.004

# CN(C)CC(=O)/N=C\[C@H]1CO1

23
positions, forces
C -1.457 -1.491 1.305 0.011 -0.007 0.002
N -0.397 -1.016 0.430 0.009 0.055 0.154
C -0.408 -1.760 -0.821 0.006 -0.031 -0.016
C 0.902 -1.127 1.081 -0.251 0.640 2.216
C 1.866 -0.190 0.379 -0.017 0.058 0.098
O 2.672 -0.554 -0.445 -0.007 -0.030 0.005
N 1.778 1.135 0.824 -0.017 0.048 -0.021
C 1.117 2.022 0.204 0.036 -0.045 0.016
C 0.340 1.835 -1.039 -0.019 0.010 -0.023
C -0.933 2.544 -1.186 0.012 -0.011 -0.016
O 0.237 3.017 -1.842 -0.016 -0.011 0.010
H -1.477 -0.897 2.216 0.005 -0.003 -0.015
H -2.415 -1.384 0.800 -0.023 0.000 -0.016
H -1.328 -2.549 1.577 -0.001 0.002 0.000
H -1.350 -1.585 -1.338 0.016 0.002 0.016
H -0.296 -2.842 -0.653 -0.003 0.003 -0.002
H 0.410 -1.438 -1.460 0.007 0.001 -0.007
H 1.308 -2.147 1.044 -0.017 0.041 0.089
H 0.793 -0.785 2.223 0.262 -0.756 -2.511
H 1.111 3.034 0.604 0.001 0.016 0.006
H 0.496 0.918 -1.590 0.000 -0.001 -0.003
H -1.288 3.167 -0.374 -0.006 0.008 0.008
H -1.690 2.120 -1.834 0.014 0.006 0.010